# Calculated isomers (isolated molecules, 298.15 K)

## C5H8OSi (±1.4 kJ/mol)

isomer: enthalpy above the lowest of these (kJ/mol)
C#CC[SiH2]CC=O: 130.4
C[SiH2]c1ccco1: 0.0
[SiH3]C1C=COC=C1: 102.6

## C13H12N2O2 (±1.1 kJ/mol)

CC(=O)CCC(=O)/N=C/c1ccc(C#N)cc1: 0.0
CC(=O)CCC(=O)/N=C\c1ccc(C#N)cc1: 10.9

## C11H17F3O (±1 kJ/mol)

FC(F)(F)[C@H]1CCC[C@@H]2CCCC[C@H]2O1: 0.0
FC(F)(F)[C@H]1CCC[C@H]2CCCC[C@H]2O1: 4.5
FC(F)(F)[C@H]1CCC[C@@H]2CCCC[C@@H]2O1: 3.2
FC(F)(F)[C@H]1CCC[C@H]2CCCC[C@@H]2O1: 1.4

## C14H17F (±1 kJ/mol)

CC[C@H]1C=CCC[C@H]1c1ccc(F)cc1: 6.2
CC[C@H]1C=CCC[C@@H]1c1ccc(F)cc1: 0.0

## C9H11ClOSi (±2 kJ/mol)

CC(=O)C[SiH2]c1ccc(Cl)cc1: 0.0
O[C@H](/C=C/[SiH3])c1ccc(Cl)cc1: 108.1
CC(=O)[SiH2]Cc1ccc(Cl)cc1: 37.5

## C2H5ClO2S (±1.2 kJ/mol)

CS(=O)(=O)CCl: 71.7
OC(O)(Cl)CS: 0.0
OC(O)(S)CCl: 16.8
C[S@](=O)[C@@H](O)Cl: 103.6

## C8H8N2O3 (±1 kJ/mol)

Nc1ccccc1C(=O)O/C=N\O: 0.0
Nc1ccccc1C(=O)O/C=N/O: 7.4

## C7H8F3NO4 (±1 kJ/mol)

C=C[C@H](OC/C=C\[N+](=O)[O-])OC(F)(F)F: 5.2
C=C[C@H](OC/C=C/[N+](=O)[O-])OC(F)(F)F: 0.0